Computed geometry and vibrations (isolated molecules, Å, at the energy minimum)

CC[C@@]1(O)C[C@@H](Cl)C[C@H]1C, C8H15ClO

25
CC[C@@]1(O)C[C@@H](Cl)C[C@H]1C C8H15ClO
H 2.007 1.061 -1.562
H -0.206 1.680 -0.649
C -0.080 -0.475 -0.444
C -1.707 0.864 0.700
H -2.847 -0.995 0.703
H 0.492 2.263 1.658
H 1.430 -0.050 -2.808
H -0.671 0.044 -2.238
H 1.750 1.322 0.860
C -0.704 -1.380 0.609
C -0.275 0.935 0.148
C 1.978 0.015 -1.868
H 1.330 -1.902 -1.134
H 1.954 -0.836 0.111
C 0.730 1.286 1.239
Cl -2.111 -0.786 2.895
H 3.000 -0.298 -2.073
H 0.694 0.565 2.058
O -0.932 -0.614 -1.590
H -1.862 1.544 1.535
H -2.426 1.115 -0.077
C 1.348 -0.865 -0.796
H -0.969 -2.347 0.187
C -1.924 -0.604 1.115
H 0.000 -1.541 1.423

Frequencies (harmonic, cm-1): 22, 113, 122, 186, 238, 252, 265, 268, 304, 337, 348, 372, 414, 470, 482, 587, 640, 733, 768, 792, 856, 898, 936, 952, 975, 1014, 1022, 1035, 1082, 1097, 1112, 1124, 1152, 1198, 1223, 1244, 1274, 1284, 1306, 1317, 1339, 1346, 1357, 1379, 1406, 1419, 1425, 1479, 1488, 1490, 1505, 1510, 1515, 1520, 3034, 3038, 3038, 3046, 3077, 3079, 3085, 3109, 3113, 3118, 3120, 3124, 3130, 3144, 3828
Zero-point energy: 580.6 kJ/mol
Entropy at 298.15 K (vibrations below 60 cm^-1 counted as 60): 425.1 J/(mol K)
Rotational constants (GHz): 2.115, 0.698, 0.653

CC[C@@]1(O)C[C@H](Cl)C[C@@H]1C, C8H15ClO

25
CC[C@@]1(O)C[C@H](Cl)C[C@@H]1C C8H15ClO
C 1.503 0.921 -1.294
H 0.388 1.255 1.335
H 2.597 -0.376 0.055
H 1.828 1.905 -1.612
H -3.767 -0.475 -0.180
H -1.900 0.856 0.875
H -0.443 1.771 -0.988
H -0.453 0.473 -2.187
C -1.723 -0.129 0.436
H -1.798 -0.858 1.245
C -2.773 -0.431 -0.623
O -0.053 -1.520 -0.484
C -0.298 -0.170 -0.088
C -0.023 0.795 -1.242
H 0.664 -1.540 -1.125
H 1.744 -0.284 2.772
C 0.743 0.293 0.950
H 2.644 1.311 0.534
H -2.568 -1.389 -1.098
H 1.266 -1.637 1.739
H 0.058 -0.787 2.701
Cl 2.187 -0.194 -2.543
C 0.964 -0.660 2.110
C 2.005 0.537 0.111
H -2.790 0.336 -1.397

Frequencies (harmonic, cm-1): 63, 100, 112, 165, 214, 225, 250, 285, 316, 327, 342, 381, 411, 455, 539, 585, 626, 696, 759, 791, 864, 906, 929, 954, 978, 997, 1029, 1042, 1068, 1107, 1130, 1136, 1158, 1185, 1218, 1254, 1259, 1297, 1310, 1315, 1334, 1354, 1370, 1386, 1414, 1416, 1430, 1476, 1485, 1495, 1502, 1509, 1510, 1518, 3018, 3036, 3041, 3044, 3047, 3064, 3080, 3111, 3112, 3114, 3128, 3129, 3132, 3136, 3791
Zero-point energy: 580.0 kJ/mol
Entropy at 298.15 K (vibrations below 60 cm^-1 counted as 60): 428.9 J/(mol K)
Rotational constants (GHz): 1.550, 0.874, 0.681

CC[C@@]1(O)C[C@H](Cl)C[C@H]1C, C8H15ClO

25
CC[C@@]1(O)C[C@H](Cl)C[C@H]1C C8H15ClO
H 1.300 2.692 1.104
H -1.349 1.900 -0.301
O -0.299 0.819 1.746
H 1.541 -1.941 -0.616
H 2.704 2.494 0.053
H -1.838 -2.296 -0.717
H 1.621 -1.972 1.148
H -0.795 -1.455 1.282
C 1.650 2.253 0.173
Cl -3.242 -0.095 0.460
H -0.650 -1.485 -1.746
H -0.413 1.080 -1.556
H 0.650 -3.160 0.287
H 1.772 0.315 -0.763
C -0.255 -1.211 0.365
C 0.004 0.333 0.439
C -0.951 0.938 -0.615
C -2.012 -0.117 -0.866
C -1.215 -1.408 -0.811
H 1.108 2.722 -0.648
C 0.964 -2.115 0.292
C 1.447 0.743 0.187
H 2.066 0.300 0.968
H -1.229 0.640 1.915
H -2.581 0.026 -1.779

Frequencies (harmonic, cm-1): 52, 123, 131, 170, 223, 251, 267, 288, 332, 346, 387, 412, 425, 481, 515, 590, 631, 683, 774, 798, 869, 909, 923, 959, 974, 996, 1001, 1037, 1085, 1103, 1118, 1134, 1164, 1188, 1211, 1230, 1272, 1290, 1311, 1323, 1328, 1354, 1367, 1384, 1413, 1418, 1433, 1469, 1481, 1490, 1508, 1508, 1511, 1518, 3022, 3036, 3037, 3044, 3046, 3054, 3088, 3107, 3114, 3114, 3122, 3128, 3133, 3139, 3801
Zero-point energy: 581.0 kJ/mol
Entropy at 298.15 K (vibrations below 60 cm^-1 counted as 60): 421.8 J/(mol K)
Rotational constants (GHz): 1.599, 0.873, 0.711